Bond strengths (calculated, gas phase, 298.15 K, machine-learned potential, ±2 kJ/mol)

**CSCC(=N)O**

bond: radicals formed | bond dissociation enthalpy (kJ/mol)
C-S: [CH3] (methyl radical) + N=C(O)C[S] | 312
C-S: C[S] + [CH2]C(=N)O | 280
C-C: [CH2]SC + N=[C]O | 369
C-O: CSC[C]=N + [OH] (hydroxyl radical) | 455
C-H: [CH2]SCC(=N)O + [H] (hydrogen atom) | 397
C-H: CS[CH]C(=N)O + [H] (hydrogen atom) | 366
N-H: CSCC(=[N])O + [H] (hydrogen atom) | 419
O-H: CSCC(=N)[O] + [H] (hydrogen atom) | 433

**Nc1ccc(CC(=O)Cc2ccccc2)cc1**

C-N: [NH2] (amino radical) + O=C(Cc1cc[c]cc1)Cc1ccccc1 | 437
C-C: Nc1cc[c]cc1 + [CH2]C(=O)Cc1ccccc1 | 415
C-C: [CH2]c1ccc(N)cc1 + O=[C]Cc1ccccc1 | 304
C-C: Nc1ccc(C[C]=O)cc1 + [CH2]c1ccccc1 (benzyl radical) | 306
C-C: [CH2]C(=O)Cc1ccc(N)cc1 + [c]1ccccc1 (phenyl radical) | 411
N-H: [NH]c1ccc(CC(=O)Cc2ccccc2)cc1 + [H] (hydrogen atom) | 378
C-H: Nc1[c]cc(CC(=O)Cc2ccccc2)cc1 + [H] (hydrogen atom) | 474
C-H: Nc1c[c]c(CC(=O)Cc2ccccc2)cc1 + [H] (hydrogen atom) | 470
C-H: Nc1ccc([CH]C(=O)Cc2ccccc2)cc1 + [H] (hydrogen atom) | 345
C-H: Nc1ccc(CC(=O)[CH]c2ccccc2)cc1 + [H] (hydrogen atom) | 355
C-H: Nc1ccc(CC(=O)Cc2[c]cccc2)cc1 + [H] (hydrogen atom) | 474
C-H: Nc1ccc(CC(=O)Cc2c[c]ccc2)cc1 + [H] (hydrogen atom) | 470
C-H: Nc1ccc(CC(=O)Cc2cc[c]cc2)cc1 + [H] (hydrogen atom) | 472